# Calculated acidities (isolated molecules, 298.15 K, machine-learned potential, ±0.6 kcal/mol)

## C(=Nc1ccno1)C1CCCCN1

ion formed: atom | deprotonation enthalpy (kcal/mol)
C(=Nc1ccno1)C1CCCC[N-]1: N | 377.3

## C(=Nc1cn[nH]c1)c1ccccn1

C(=Nc1cn[n-]c1)c1ccccn1: N | 343.2